Tautomers (computed, isolated molecules, 298.15 K, ±1.9 kJ/mol)

| tautomer A | tautomer B | ΔH (A to B) (kJ/mol) | ΔG (A to B) (kJ/mol) | B at equilibrium (%) |
| --- | --- | --- | --- | --- |
| CC(C)C(C)CC=[N+]([O-])O | CC(C)C(C)CC[N+](=O)[O-] | -47.5 | -46.4 | >99 |